Conformers (computed, gas phase, atoms numbered as in the SMILES, hydrogens last, ±0.4 kJ/mol)

Fc1ccc(CC[C@H](Cl)c2ccc(F)cc2)cc1

conformer: shape, ΔE (kJ/mol)
1: C4-C5-C6-C7 101°; C5-C6-C7-C8 -58°; C6-C7-C8-Cl9 -63°; C7-C8-C10-C11 -115°, 0.00
2: C4-C5-C6-C7 -115°; C5-C6-C7-C8 58°; C6-C7-C8-Cl9 -178°; C7-C8-C10-C11 -124°, 0.58
3: C4-C5-C6-C7 -65°; C5-C6-C7-C8 -81°; C6-C7-C8-Cl9 -176°; C7-C8-C10-C11 -126°, 3.95
4: C4-C5-C6-C7 -87°; C5-C6-C7-C8 179°; C6-C7-C8-Cl9 -176°; C7-C8-C10-C11 -120°, 4.72
5: C4-C5-C6-C7 -83°; C5-C6-C7-C8 -178°; C6-C7-C8-Cl9 -62°; C7-C8-C10-C11 63°, 5.20

Fc1ccc(CC[C@H](Cl)c2ccncc2)cc1

1: C4-C5-C6-C7 -79°; C5-C6-C7-C8 -60°; C6-C7-C8-Cl9 -63°; C7-C8-C10-C11 -106°, 0.00
2: C4-C5-C6-C7 -116°; C5-C6-C7-C8 58°; C6-C7-C8-Cl9 -179°; C7-C8-C10-C11 56°, 1.27
3: C4-C5-C6-C7 -88°; C5-C6-C7-C8 -179°; C6-C7-C8-Cl9 -175°; C7-C8-C10-C11 63°, 5.05
4: C4-C5-C6-C7 -90°; C5-C6-C7-C8 178°; C6-C7-C8-Cl9 -65°; C7-C8-C10-C11 -114°, 5.54
5: C4-C5-C6-C7 99°; C5-C6-C7-C8 -178°; C6-C7-C8-Cl9 -61°; C7-C8-C10-C11 -108°, 5.61

N#C[C@H](Cl)CCC1CCC1

1: C2-C3-C5-C6 -62°; C3-C5-C6-C7 179°; C5-C6-C7-C8 -68°, 0.00
2: C2-C3-C5-C6 58°; C3-C5-C6-C7 -176°; C5-C6-C7-C8 68°, 0.45
3: C2-C3-C5-C6 -59°; C3-C5-C6-C7 -63°; C5-C6-C7-C8 -177°, 0.83
4: C2-C3-C5-C6 -174°; C3-C5-C6-C7 179°; C5-C6-C7-C8 67°, 1.26
5: C2-C3-C5-C6 -178°; C3-C5-C6-C7 57°; C5-C6-C7-C8 165°, 1.27